Calculated conformers (isolated molecules, atoms numbered as in the SMILES, hydrogens last, ±0.4 kJ/mol)

**CN(C)[C@@H](N)CCCl**

| conformer | shape | ΔE (kJ/mol) |
| --- | --- | --- |
| 1 | C1-N2-C4-N5 71°; N2-C4-N5-H16 -58°; N2-C4-C6-C7 52°; C4-C6-C7-Cl8 64° | 0.00 |
| 2 | C1-N2-C4-N5 -62°; N2-C4-N5-H16 62°; N2-C4-C6-C7 161°; C4-C6-C7-Cl8 179° | 2.23 |
| 3 | C1-N2-C4-N5 160°; N2-C4-N5-H16 65°; N2-C4-C6-C7 163°; C4-C6-C7-Cl8 -69° | 2.37 |
| 4 | C1-N2-C4-N5 -54°; N2-C4-N5-H16 -153°; N2-C4-C6-C7 54°; C4-C6-C7-Cl8 65° | 3.44 |
| 5 | C1-N2-C4-N5 67°; N2-C4-N5-H16 -79°; N2-C4-C6-C7 50°; C4-C6-C7-Cl8 176° | 3.98 |

**CN(C)[C@@H](N)COc1ccccc1**

| conformer | shape | ΔE (kJ/mol) |
| --- | --- | --- |
| 1 | C1-N2-C4-N5 164°; N2-C4-N5-H21 -62°; N2-C4-C6-O7 170°; C4-C6-O7-C8 -179°; C6-O7-C8-C9 -3° | 0.00 |
| 2 | C1-N2-C4-N5 164°; N2-C4-N5-H21 -41°; N2-C4-C6-O7 -75°; C4-C6-O7-C8 177°; C6-O7-C8-C9 3° | 1.91 |
| 3 | C1-N2-C4-N5 63°; N2-C4-N5-H21 60°; N2-C4-C6-O7 -175°; C4-C6-O7-C8 -179°; C6-O7-C8-C9 -3° | 2.66 |
| 4 | C1-N2-C4-N5 65°; N2-C4-N5-H21 62°; N2-C4-C6-O7 84°; C4-C6-O7-C8 -179°; C6-O7-C8-C9 0° | 7.79 |
| 5 | C1-N2-C4-N5 -53°; N2-C4-N5-H21 176°; N2-C4-C6-O7 170°; C4-C6-O7-C8 113°; C6-O7-C8-C9 -25° | 9.58 |

**CN(C)[C@@H](N)C[N+](=O)[O-]**

| conformer | shape | ΔE (kJ/mol) |
| --- | --- | --- |
| 1 | C1-N2-C4-N5 72°; N2-C4-N5-H17 -66°; N2-C4-C6-N7 49°; C4-C6-N7-O8 65° | 0.00 |
| 2 | C1-N2-C4-N5 -66°; N2-C4-N5-H17 -66°; N2-C4-C6-N7 162°; C4-C6-N7-O8 86° | 1.40 |
| 3 | C1-N2-C4-N5 175°; N2-C4-N5-H17 58°; N2-C4-C6-N7 -49°; C4-C6-N7-O8 116°; hydrogen bond N5-H···O9 2.28 Å | 4.56 |
| 4 | C1-N2-C4-N5 67°; N2-C4-N5-H17 160°; N2-C4-C6-N7 161°; C4-C6-N7-O8 81°; hydrogen bond N5-H···O8 2.25 Å | 4.71 |
| 5 | C1-N2-C4-N5 -61°; N2-C4-N5-H17 -41°; N2-C4-C6-N7 -61°; C4-C6-N7-O8 121°; hydrogen bond N5-H···O9 2.19 Å | 7.35 |